# Acidities of CC(=O)NCOc1cccc(C=O)c1 (computed, gas phase, 298.15 K, ±2 kJ/mol)

| ion formed | atom | deprotonation enthalpy (kJ/mol) |
| --- | --- | --- |
| CC(=O)[N-]COc1cccc(C=O)c1 | N | 1439 |
| [CH2-]C(=O)NCOc1cccc(C=O)c1 | C | 1511 |